## Conformers, calculated (isolated molecules, atoms numbered as in the SMILES, hydrogens last, ±0.004 eV)

### CO/C(=C\[N+](=O)[O-])C1CC1

conformer: shape | relative energy (eV)
1: C1-O2-C3-C4 179°; C3-C4-N5-O6 6°; O2-C3-C8-C9 -154° | 0.000
2: C1-O2-C3-C4 -26°; C3-C4-N5-O6 -35°; O2-C3-C8-C9 -78° | 0.043
3: C1-O2-C3-C4 120°; C3-C4-N5-O6 148°; O2-C3-C8-C9 -97° | 0.120

### CON(C(=O)O)C1CC1

1: C1-O2-N3-C4 -102°; O2-N3-C4-O5 -157°; N3-C4-O6-H13 176°; O2-N3-C7-C8 -147° | 0.000
2: C1-O2-N3-C4 -124°; O2-N3-C4-O5 -165°; N3-C4-O6-H13 -12°; O2-N3-C7-C8 -86°; hydrogen bond O6-H···O2 1.87 Å | 0.014
3: C1-O2-N3-C4 -104°; O2-N3-C4-O5 -161°; N3-C4-O6-H13 175°; O2-N3-C7-C8 38° | 0.041
4: C1-O2-N3-C4 76°; O2-N3-C4-O5 8°; N3-C4-O6-H13 -177°; O2-N3-C7-C8 -60° | 0.054

### N#CNc1nc(Cl)ccc1OC(=O)c1nc(F)co1

1: C2-N3-C4-N5 -1°; C9-C10-O11-C12 -39°; C10-O11-C12-O13 9°; O11-C12-C14-N15 9° | 0.000
2: C2-N3-C4-N5 152°; C9-C10-O11-C12 -82°; C10-O11-C12-O13 5°; O11-C12-C14-N15 -6° | 0.003
3: C2-N3-C4-N5 154°; C9-C10-O11-C12 -75°; C10-O11-C12-O13 7°; O11-C12-C14-N15 -179° | 0.026